Reaction energies (calculated, gas phase, 298.15 K, machine-learned potential, ±3 kJ/mol)

reaction	type	heat of reaction (kJ/mol)
CC1CCCC(C(F)(F)F)N1 + C -> CC1CCCC(C)N1 + FC(F)F	exchange of groups with methane	32.3
CC1CCCC(C(F)(F)F)N1 + ClCl -> CC1NC(C(F)(F)F)CCC1Cl + Cl	chlorination of a saturated carbon	-130.1
CC1CCCC(C(F)(F)F)N1 + ClCl -> CC1CCCC(Cl)(C(F)(F)F)N1 + Cl	chlorination of a saturated carbon	-112.9
CN(C)CNC(=O)c1cccc(N(C)C)c1 + ClCl -> CN(C)CNC(=O)c1cccc(N(C)CCl)c1 + Cl	chlorination of a saturated carbon	-136.8
CN(C)CNC(=O)c1cccc(N(C)C)c1 + O[N+](=O)[O-] -> CN(C)CNC(=O)c1cc(N(C)C)ccc1[N+](=O)[O-] + O	nitration of the aromatic ring with nitric acid	-110.0
CN(C)CNC(=O)c1cccc(N(C)C)c1 + ClCl -> CN(C)CNC(=O)c1cc(N(C)C)ccc1Cl + Cl	chlorination of the aromatic ring	-111.0
CN(C)CNC(=O)c1cccc(N(C)C)c1 + O[N+](=O)[O-] -> CN(C)CNC(=O)c1ccc([N+](=O)[O-])c(N(C)C)c1 + O	nitration of the aromatic ring with nitric acid	-101.6
CN(C)CNC(=O)c1cccc(N(C)C)c1 + O -> CN(C)CN + CN(C)c1cccc(C(=O)O)c1	hydrolysis of the C(=O)-N bond	23.2
CN(C)CNC(=O)c1cccc(N(C)C)c1 + C -> CN(C)CNC=O + Cc1cccc(N(C)C)c1	exchange of groups with methane	42.3
CN(C)CNC(=O)c1cccc(N(C)C)c1 + ClCl -> CN(C)CNC(=O)c1cccc(N(C)C)c1Cl + Cl	chlorination of the aromatic ring	-98.9
CN(C)CNC(=O)c1cccc(N(C)C)c1 + ClCl -> CN(C)c1cccc(C(=O)NC(Cl)N(C)C)c1 + Cl	chlorination of a saturated carbon	-138.9
C[Si](C)(C)C=CB(O)O + O -> C[Si](C)(C)C(O)CB(O)O	addition of water to the C=C bond	-29.7
C[Si](C)(C)C=CB(O)O + Cl -> C[Si](C)(C)CC(Cl)B(O)O	addition of hydrogen chloride to the C=C bond	-60.1
C[Si](C)(C)C=CB(O)O + BrBr -> C[Si](C)(C)C(Br)C(Br)B(O)O	addition of bromine to the C=C bond	-112.7
C[Si](C)(C)C=CB(O)O + C=CC=C -> C[Si](C)(C)C1CC=CCC1B(O)O	Diels-Alder reaction with 1,3-butadiene	-146.4
C[Si](C)(C)C=CB(O)O + O -> C[Si](C)(C)CC(O)B(O)O	addition of water to the C=C bond	-26.4
C[Si](C)(C)C=CB(O)O + Br -> C[Si](C)(C)C(Br)CB(O)O	addition of hydrogen bromide to the C=C bond	-72.5
C[Si](C)(C)C=CB(O)O + Cl -> C[Si](C)(C)C(Cl)CB(O)O	addition of hydrogen chloride to the C=C bond	-61.8
C[Si](C)(C)C=CB(O)O + [H][H] -> C[Si](C)(C)CCB(O)O	hydrogenation of the C=C bond	-114.2
CCC=CCC(C)(C)C + Cl -> CCCC(Cl)CC(C)(C)C	addition of hydrogen chloride to the C=C bond	-55.7
CCC=CCC(C)(C)C + Cl -> CCC(Cl)CCC(C)(C)C	addition of hydrogen chloride to the C=C bond	-64.2
CCC=CCC(C)(C)C + C -> CC(C)C + CCC=CCC	exchange of groups with methane	22.0
CCC=CCC(C)(C)C + C=CC=C -> CCC1CC=CCC1CC(C)(C)C	Diels-Alder reaction with 1,3-butadiene	-148.7
CCC=CCC(C)(C)C + [H][H] -> CCCCCC(C)(C)C	hydrogenation of the C=C bond	-113.6
CCC=CCC(C)(C)C + Br -> CCC(Br)CCC(C)(C)C	addition of hydrogen bromide to the C=C bond	-72.2
CCC=CCC(C)(C)C + O -> CCC(O)CCC(C)(C)C	addition of water to the C=C bond	-38.9
CCC=CCC(C)(C)C + O -> CCCC(O)CC(C)(C)C	addition of water to the C=C bond	-33.0
CC(=O)Cc1ccc([N+](=O)[O-])cc1 + CO -> COC(C)(O)Cc1ccc([N+](=O)[O-])cc1	addition of methanol to the carbonyl group	-45.1
CC(=O)Cc1ccc([N+](=O)[O-])cc1 + 3 [H][H] -> CC(=O)Cc1ccc(N)cc1 + 2 O	reduction of the nitro group with hydrogen	-458.3
CC(=O)Cc1ccc([N+](=O)[O-])cc1 + ClCl -> CC(=O)Cc1ccc([N+](=O)[O-])cc1Cl + Cl	chlorination of the aromatic ring	-120.6
CC(=O)Cc1ccc([N+](=O)[O-])cc1 + O -> CC(O)(O)Cc1ccc([N+](=O)[O-])cc1	hydration of the carbonyl group	-30.7
CC(=O)Cc1ccc([N+](=O)[O-])cc1 + [H][H] -> CC(O)Cc1ccc([N+](=O)[O-])cc1	hydrogenation of the C=O bond	-65.3
CC(=O)Cc1ccc([N+](=O)[O-])cc1 + C#N -> CC(O)(C#N)Cc1ccc([N+](=O)[O-])cc1	addition of hydrogen cyanide to the carbonyl group	-49.9
CC(=O)Cc1ccc([N+](=O)[O-])cc1 + CN -> CN=C(C)Cc1ccc([N+](=O)[O-])cc1 + O	imine formation with methylamine	-5.5
CC(=O)Cc1ccc([N+](=O)[O-])cc1 + NO -> CC(Cc1ccc([N+](=O)[O-])cc1)=NO + O	oxime formation	-49.4
CN(C)CC(=O)Nc1cccc(Cl)c1 + C -> CCN(C)C + O=CNc1cccc(Cl)c1	exchange of groups with methane	50.2
CN(C)CC(=O)Nc1cccc(Cl)c1 + ClCl -> CN(CCl)CC(=O)Nc1cccc(Cl)c1 + Cl	chlorination of a saturated carbon	-133.5
CN(C)CC(=O)Nc1cccc(Cl)c1 + ClCl -> CN(C)CC(=O)Nc1cc(Cl)cc(Cl)c1 + Cl	chlorination of the aromatic ring	-119.9
CN(C)CC(=O)Nc1cccc(Cl)c1 + O[N+](=O)[O-] -> CN(C)CC(=O)Nc1cc(Cl)ccc1[N+](=O)[O-] + O	nitration of the aromatic ring with nitric acid	-121.3
CN(C)CC(=O)Nc1cccc(Cl)c1 + ClCl -> CN(C)CC(=O)Nc1cccc(Cl)c1Cl + Cl	chlorination of the aromatic ring	-116.8
CN(C)CC(=O)Nc1cccc(Cl)c1 + ClCl -> CN(C)C(Cl)C(=O)Nc1cccc(Cl)c1 + Cl	chlorination of a saturated carbon	-124.9
CN(C)CC(=O)Nc1cccc(Cl)c1 + O[N+](=O)[O-] -> CN(C)CC(=O)Nc1cccc(Cl)c1[N+](=O)[O-] + O	nitration of the aromatic ring with nitric acid	-97.8
CN(C)CC(=O)Nc1cccc(Cl)c1 + O -> CN(C)CC(=O)O + Nc1cccc(Cl)c1	hydrolysis of the C(=O)-N bond	20.8
CN(C)Cc1nn[nH]n1 + ClCl -> CN(CCl)Cc1nn[nH]n1 + Cl	chlorination of a saturated carbon	-141.0
CN(C)Cc1nn[nH]n1 + ClCl -> CN(C)C(Cl)c1nn[nH]n1 + Cl	chlorination of a saturated carbon	-132.0
CSC1CCCCC1S(C)(=O)=O + OO -> CS(=O)C1CCCCC1S(C)(=O)=O + O	oxidation of the sulfur atom with hydrogen peroxide	-216.0
CSC1CCCCC1S(C)(=O)=O + ClCl -> CS(=O)(=O)C1CCCCC1SCCl + Cl	chlorination of a saturated carbon	-106.5
CSC1CCCCC1S(C)(=O)=O + ClCl -> CSC1CCCCC1(Cl)S(C)(=O)=O + Cl	chlorination of a saturated carbon	-116.7
NCCNS(=O)(=O)c1cccc([N+](=O)[O-])c1 + O[N+](=O)[O-] -> NCCNS(=O)(=O)c1cccc([N+](=O)[O-])c1[N+](=O)[O-] + O	nitration of the aromatic ring with nitric acid	-67.7
NCCNS(=O)(=O)c1cccc([N+](=O)[O-])c1 + O[N+](=O)[O-] -> NCCNS(=O)(=O)c1ccc([N+](=O)[O-])c([N+](=O)[O-])c1 + O	nitration of the aromatic ring with nitric acid	-75.3
NCCNS(=O)(=O)c1cccc([N+](=O)[O-])c1 + ClCl -> NC(Cl)CNS(=O)(=O)c1cccc([N+](=O)[O-])c1 + Cl	chlorination of a saturated carbon	-142.1
NCCNS(=O)(=O)c1cccc([N+](=O)[O-])c1 + C -> CCNS(=O)(=O)c1cccc([N+](=O)[O-])c1 + CN	exchange of groups with methane	29.3
NCCNS(=O)(=O)c1cccc([N+](=O)[O-])c1 + 3 [H][H] -> NCCNS(=O)(=O)c1cccc(N)c1 + 2 O	reduction of the nitro group with hydrogen	-467.2
NCCNS(=O)(=O)c1cccc([N+](=O)[O-])c1 + C -> CCN + CNS(=O)(=O)c1cccc([N+](=O)[O-])c1	exchange of groups with methane	32.5
NCCNS(=O)(=O)c1cccc([N+](=O)[O-])c1 + ClCl -> NCCNS(=O)(=O)c1cc([N+](=O)[O-])ccc1Cl + Cl	chlorination of the aromatic ring	-103.0
NCCNS(=O)(=O)c1cccc([N+](=O)[O-])c1 + ClCl -> NCCNS(=O)(=O)c1cc(Cl)cc([N+](=O)[O-])c1 + Cl	chlorination of the aromatic ring	-114.8
C=CC1CC1CCO + [H][H] -> C=CC(C)CCCO	opening of the three-membered ring with hydrogen	-146.4
C=CC1CC1CCO + C -> C=CC1CC1C + CCO	exchange of groups with methane	13.3
C=CC1CC1CCO + Cl -> CC(Cl)C1CC1CCO	addition of hydrogen chloride to the C=C bond	-82.1
C=CC1CC1CCO -> C=CC1CC1C=C + O	loss of water	32.5
C=CC1CC1CCO + Br -> CC(Br)C1CC1CCO	addition of hydrogen bromide to the C=C bond	-93.7
C=CC1CC1CCO + O -> OCCC1CC1CCO	addition of water to the C=C bond	-48.0
C=CC1CC1CCO + Br -> OCCC1CC1CCBr	addition of hydrogen bromide to the C=C bond	-77.4
C=CC1CC1CCO + BrBr -> OCCC1CC1C(Br)CBr	addition of bromine to the C=C bond	-127.6
NCCCOC=O + C -> CCN + CCOC=O	exchange of groups with methane	11.2
NCCCOC=O + ClCl -> NCC(Cl)COC=O + Cl	chlorination of a saturated carbon	-127.5
NCCCOC=O + OO -> NCCCOC(=O)O + O	oxidation of the C(=O)-H group with hydrogen peroxide	-340.7
NCCCOC=O + O -> NCCCO + O=CO	hydrolysis of the C(=O)-O bond	8.9
NCCCOC=O + C -> CCCOC=O + CN	exchange of groups with methane	19.4
NCCCOC=O + ClCl -> NCCC(Cl)OC=O + Cl	chlorination of a saturated carbon	-127.5